# Conformers, calculated (isolated molecules, atoms numbered as in the SMILES, hydrogens last, from a machine-learned potential, ±0.4 kJ/mol)

## COCCC#CC(C)C

conformer,shape,ΔE (kJ/mol)
1,C1-O2-C3-C4 180°; O2-C3-C4-C5 180°,0.0
2,C1-O2-C3-C4 180°; O2-C3-C4-C5 180°,0.0
3,C1-O2-C3-C4 -179°; O2-C3-C4-C5 -180°,0.1
4,C1-O2-C3-C4 176°; O2-C3-C4-C5 -67°,4.1
5,C1-O2-C3-C4 -176°; O2-C3-C4-C5 68°,4.2

## C#C[C@@H]1COC[C@@H](N)[C@@H]1P(C)C

conformer,shape,ΔE (kJ/mol)
1,C6-C7-N8-H20 -58°; C7-C9-P10-C11 79°; C2 on C3 axial; N8 on C7 equatorial; P10 on C9 equatorial,0.0
2,C6-C7-N8-H20 36°; C7-C9-P10-C11 44°; C2 on C3 equatorial; N8 on C7 axial; P10 on C9 axial,1.2
3,C6-C7-N8-H20 73°; C7-C9-P10-C11 -55°; C2 on C3 axial; N8 on C7 equatorial; P10 on C9 equatorial,3.7
4,C6-C7-N8-H20 -172°; C7-C9-P10-C11 79°; C2 on C3 axial; N8 on C7 equatorial; P10 on C9 equatorial,5.9
5,C6-C7-N8-H20 170°; C7-C9-P10-C11 150°; C2 on C3 equatorial; N8 on C7 axial; P10 on C9 axial,11.5